Distorted molecules, calculated positions (Å) and forces (kJ/mol/Å, ±0.9). Atoms in the order of the SMILES, hydrogens last

CP(C)CC(=O)C(=O)CC=O:

Energy above the relaxed shape: 125.3 kJ/mol

Positions:
C1 1.950 -0.750 0.626
P2 1.197 0.122 1.995
C3 -0.273 -0.925 2.320
C4 0.312 1.591 1.114
C5 -0.599 1.172 0.095
O6 -1.747 0.931 0.277
C7 0.008 1.023 -1.329
O8 1.023 1.318 -1.678
C9 -0.980 0.468 -2.377
C10 -1.342 -0.962 -2.118
O11 -0.740 -1.654 -1.284
H12 2.777 -0.136 0.196
H13 2.495 -1.595 1.094
H14 1.391 -1.089 -0.185
H15 -0.704 -1.246 1.325
H16 0.100 -1.869 2.825
H17 -1.012 -0.500 2.931
H18 1.181 2.156 0.681
H19 -0.128 2.095 1.891
H20 -0.589 0.518 -3.326
H21 -1.976 1.131 -2.328
H22 -2.289 -1.390 -2.601

Forces:
C1 271.0 7.6 61.1
P2 -94.3 102.3 28.0
C3 119.9 -233.8 -158.7
C4 357.7 -75.2 -71.7
C5 151.4 21.4 -81.5
O6 -223.2 -51.8 -3.4
C7 -927.1 -308.9 114.3
O8 932.1 294.9 -192.0
C9 -329.6 85.8 245.6
C10 -58.6 -140.8 183.1
O11 -79.2 108.6 -161.6
H12 -56.9 -14.8 38.0
H13 -40.0 17.6 -29.9
H14 -127.6 -62.7 -102.9
H15 16.5 28.4 111.5
H16 -38.6 97.3 -48.5
H17 -85.5 76.8 73.7
H18 -84.8 -30.3 39.9
H19 -116.9 131.9 166.0
H20 103.4 46.8 -209.0
H21 192.3 -149.6 -22.9
H22 117.8 48.4 20.8

C=CCC(=O)O[C@@H](C)CBr:

Energy above the relaxed shape: 123.2 kJ/mol

Positions:
C1 -1.067 -0.680 3.353
C2 -0.445 0.018 2.405
C3 -1.147 0.999 1.509
C4 -1.171 0.497 -0.005
O5 -1.977 0.121 -0.581
O6 0.201 0.657 -0.385
C7 0.442 0.153 -1.709
C8 1.715 0.804 -2.194
C9 0.476 -1.361 -1.700
Br10 1.864 -2.078 -0.543
H11 -0.528 -1.381 3.974
H12 -2.128 -0.566 3.530
H13 0.616 -0.118 2.233
H14 -0.676 1.979 1.587
H15 -2.199 1.079 1.771
H16 -0.404 0.437 -2.339
H17 1.596 1.885 -2.214
H18 2.546 0.553 -1.538
H19 1.947 0.459 -3.200
H20 -0.460 -1.769 -1.337
H21 0.686 -1.739 -2.696

Forces:
C1 2.4 -3.6 1.2
C2 -7.8 5.0 -25.5
C3 -67.4 -57.0 -93.8
C4 1432.4 704.9 1131.4
O5 -1253.4 -596.9 -935.6
O6 -133.7 -56.9 -77.4
C7 31.4 17.7 35.3
C8 1.2 -2.6 -12.3
C9 7.9 -0.2 -9.1
Br10 -2.7 0.4 -0.8
H11 -0.5 -0.1 1.1
H12 -1.6 0.3 1.3
H13 -0.9 0.5 0.3
H14 -0.7 -8.8 -29.4
H15 -5.1 8.2 27.9
H16 1.0 -0.2 -11.4
H17 -1.1 -1.6 1.0
H18 -4.0 -0.1 -0.5
H19 4.4 0.8 -3.3
H20 -0.1 -5.7 0.2
H21 -1.6 -4.2 -0.5

C=C(C)NC(=O)Nc1ccc(C)cc1:

Energy above the relaxed shape: 820.4 kJ/mol

Positions:
C1 3.028 1.322 1.308
C2 3.288 1.323 -0.126
C3 4.227 2.277 -0.452
N4 2.658 0.392 -0.998
C5 1.655 -0.263 -1.205
O6 1.310 -1.016 -2.051
N7 0.522 0.255 -0.273
C8 -0.575 -0.271 0.000
C9 -1.206 -1.441 -0.863
C10 -2.562 -1.881 -0.597
C11 -3.431 -1.212 0.243
C12 -4.771 -1.804 0.368
C13 -2.867 -0.181 1.074
C14 -1.464 0.109 0.813
H15 2.359 0.468 1.717
H16 3.367 1.808 1.983
H17 5.023 1.589 -1.057
H18 3.982 2.902 -1.159
H19 4.768 2.736 0.231
H20 3.258 0.369 -1.909
H21 0.886 0.905 0.254
H22 -0.602 -1.857 -1.465
H23 -2.813 -2.703 -1.187
H24 -5.485 -0.869 0.784
H25 -5.233 -2.239 -0.342
H26 -4.806 -2.368 1.358
H27 -3.525 0.456 1.649
H28 -1.217 1.146 1.349

Forces:
C1 -583.5 -925.7 -1076.3
C2 -451.9 -185.9 872.4
C3 373.4 -476.4 -475.2
N4 1148.7 533.2 -270.6
C5 -1161.5 -171.2 252.5
O6 108.7 -148.6 -170.5
N7 673.4 -155.0 -526.0
C8 -496.3 -881.7 -569.7
C9 -420.0 422.0 659.9
C10 448.0 200.8 -86.1
C11 110.1 54.1 123.9
C12 10.5 573.3 891.7
C13 62.6 -212.4 -317.1
C14 -543.9 675.2 727.5
H15 98.2 140.5 -81.2
H16 458.3 650.6 719.6
H17 -86.3 153.8 99.6
H18 -160.5 347.3 -364.2
H19 181.0 164.0 360.0
H20 -107.7 -24.9 195.0
H21 157.9 413.4 359.1
H22 367.4 -318.8 -437.9
H23 -89.2 -117.0 -70.2
H24 128.9 -210.3 -137.6
H25 -258.9 -299.1 -499.7
H26 5.0 -4.0 -145.9
H27 41.7 -0.6 27.0
H28 -14.1 -197.1 -60.1

C=C[C@@H](CO)O/C=C\P(C)C:

Energy above the relaxed shape: 31.4 kJ/mol

Positions:
C1 -2.931 -0.431 -2.840
C2 -1.728 -0.804 -2.349
C3 -1.470 -1.055 -0.913
C4 -1.000 -2.473 -0.612
O5 -0.775 -2.649 0.765
O6 -0.293 -0.286 -0.545
C7 -0.568 1.013 -0.105
C8 0.194 1.542 0.890
P9 1.449 0.540 1.694
C10 2.825 0.665 0.488
C11 2.023 1.777 2.948
H12 -3.089 -0.276 -3.847
H13 -3.719 -0.263 -2.190
H14 -0.913 -0.989 -3.027
H15 -2.283 -0.736 -0.307
H16 -0.187 -2.730 -1.208
H17 -1.834 -3.121 -0.859
H18 -0.106 -1.967 0.991
H19 -1.374 1.534 -0.625
H20 0.000 2.547 1.194
H21 3.071 1.720 0.244
H22 3.700 0.196 0.888
H23 2.551 0.150 -0.425
H24 1.231 1.895 3.685
H25 2.887 1.374 3.486
H26 2.266 2.747 2.508

Forces:
C1 249.2 -67.5 131.6
C2 -138.4 -0.1 -77.2
C3 186.4 5.1 -58.2
C4 -274.9 35.7 105.9
O5 93.6 74.6 4.7
O6 -28.8 140.8 58.2
C7 79.6 -47.1 49.2
C8 -83.6 -91.9 -129.3
P9 27.1 6.4 38.1
C10 -21.0 93.0 -36.3
C11 -3.9 -37.0 4.3
H12 -23.8 23.4 -189.2
H13 -142.9 28.1 109.3
H14 26.4 1.6 -8.1
H15 -75.4 -6.6 62.2
H16 157.2 -29.0 -99.5
H17 -3.9 -32.2 -13.2
H18 -49.1 -56.4 10.8
H19 18.0 -15.3 12.6
H20 -9.5 53.6 11.6
H21 -17.6 -53.6 11.9
H22 52.2 -31.3 29.5
H23 -8.8 -6.9 -12.3
H24 -5.0 10.7 0.1
H25 -5.8 11.8 -18.8
H26 2.7 -9.6 2.0

FC(F)(F)OC1C=CC=C1:

Energy above the relaxed shape: 86.5 kJ/mol

Positions:
F1 1.589 -0.156 -3.345
C2 1.385 -0.608 -1.842
F3 2.461 -0.233 -1.137
F4 1.361 -1.946 -1.806
O5 0.252 -0.062 -1.387
C6 -0.056 -0.337 -0.008
C7 0.493 0.669 0.973
C8 -0.521 1.139 1.715
C9 -1.790 0.554 1.239
C10 -1.541 -0.270 0.211
H11 0.306 -1.338 0.243
H12 1.540 0.901 1.064
H13 -0.440 1.836 2.533
H14 -2.759 0.769 1.662
H15 -2.246 -0.844 -0.366

Forces:
F1 -64.7 -144.1 477.9
C2 27.0 65.8 -209.9
F3 -43.3 -1.0 -99.4
F4 12.2 84.9 -67.8
O5 64.9 0.8 -117.4
C6 1.8 -4.1 24.2
C7 -1.4 0.9 -0.9
C8 2.5 -1.2 -2.5
C9 1.3 -1.6 -2.5
C10 -2.9 0.6 -1.3
H11 -0.2 -1.3 0.3
H12 1.1 0.9 0.2
H13 0.7 0.1 0.4
H14 0.7 -0.9 -0.4
H15 0.2 0.3 -0.8

CC(C)[C@@H]1COC(=O)[C@@H]1N:

Energy above the relaxed shape: 26.1 kJ/mol

Positions:
C1 -0.427 -2.364 -0.082
C2 -0.660 -0.894 0.116
C3 -0.389 -0.523 1.622
C4 0.188 -0.070 -0.837
C5 1.686 -0.101 -0.595
O6 1.925 1.084 0.253
C7 0.921 1.926 0.179
O8 0.879 2.932 0.859
C9 -0.084 1.465 -0.867
N10 -1.449 1.843 -0.645
H11 -0.676 -2.617 -1.119
H12 0.608 -2.654 0.134
H13 -1.080 -2.952 0.613
H14 -1.699 -0.670 -0.077
H15 -1.048 -1.114 2.246
H16 -0.547 0.504 1.816
H17 0.646 -0.746 1.882
H18 -0.022 -0.413 -1.828
H19 2.027 -0.931 -0.002
H20 2.273 0.049 -1.458
H21 0.243 1.847 -1.808
H22 -1.758 1.609 0.285
H23 -1.544 2.822 -0.727

Forces:
C1 -53.1 -81.2 21.0
C2 61.4 82.9 175.7
C3 10.2 -114.0 -125.0
C4 -26.9 53.1 -78.9
C5 -80.0 103.7 160.8
O6 97.2 -116.0 -4.8
C7 -40.3 191.6 44.9
O8 -22.9 -76.7 -56.1
C9 -1.7 -114.3 156.1
N10 -17.8 -86.5 -19.0
H11 12.5 -27.0 21.5
H12 -15.9 5.3 -12.7
H13 49.4 39.7 -65.2
H14 -29.5 6.8 -22.6
H15 -4.2 -4.8 17.3
H16 -23.6 106.7 26.3
H17 -0.7 -7.1 7.1
H18 -8.7 -48.0 -68.3
H19 17.1 -35.6 -2.8
H20 56.3 -10.8 -103.5
H21 23.6 30.4 -73.5
H22 7.4 -8.4 14.4
H23 -9.9 110.2 -12.4

O=C(/C=C\[C@@H](O)c1ccncc1)[C@H]1CO1:

Energy above the relaxed shape: 859.7 kJ/mol

Positions:
O1 1.480 -1.276 -2.173
C2 0.263 -1.177 -2.453
C3 -0.774 -0.131 -1.736
C4 -0.450 0.564 -0.597
C5 0.987 0.360 0.302
O6 1.957 0.918 -0.355
C7 0.677 1.167 1.691
C8 -0.467 0.547 2.580
C9 -0.374 1.274 3.784
N10 0.351 2.041 4.223
C11 1.396 2.467 3.304
C12 1.492 1.830 2.061
C13 -0.486 -2.244 -3.250
C14 -1.889 -2.672 -2.736
O15 -1.666 -1.715 -3.718
H16 -1.632 0.091 -2.227
H17 -1.114 1.320 -0.271
H18 1.012 -0.827 0.504
H19 2.236 0.153 -1.046
H20 -1.098 -0.230 2.202
H21 -1.456 0.872 4.349
H22 2.029 3.314 3.719
H23 2.374 2.336 1.606
H24 0.251 -2.696 -3.924
H25 -2.504 -2.420 -1.870
H26 -2.128 -3.506 -3.206

Forces:
O1 -254.7 56.1 -91.4
C2 -43.1 11.5 317.7
C3 493.5 -59.4 151.9
C4 219.9 -218.2 -55.3
C5 -683.6 -144.4 169.4
O6 404.7 -182.5 -352.8
C7 -1825.5 -2010.0 -931.3
C8 520.3 412.0 -252.7
C9 -1454.0 -1292.7 -386.0
N10 1149.0 1111.8 257.9
C11 -182.2 11.7 418.5
C12 1811.5 1769.6 926.1
C13 103.9 169.9 167.2
C14 207.4 218.0 55.2
O15 -113.5 115.7 -173.5
H16 -225.1 41.9 -147.3
H17 -65.5 56.4 46.8
H18 36.1 250.5 -25.6
H19 -75.1 257.4 168.1
H20 -40.8 1.7 32.2
H21 271.7 131.4 -5.3
H22 -66.7 -142.0 -81.6
H23 -64.2 -125.7 -87.3
H24 -91.5 -81.2 3.7
H25 95.6 33.4 13.2
H26 -127.8 -393.0 -137.9